Electron affinities of radicals, calculated (isolated molecules, 298.15 K, from a machine-learned potential, ±0.02 eV)

radical: anion, electron affinity (eV)
- [CH2]S(=O)(=O)c1ccc(N(C)C)cc1: [CH2-]S(=O)(=O)c1ccc(N(C)C)cc1, 2.171
- CN(C)c1ccc([S])cc1: CN(C)c1ccc([S-])cc1, 1.998